# Proton affinities, computed (gas phase, 298.15 K, ±0.02 eV)

## CC(=O)OCC=CC(=O)CF

ion formed,atom,proton affinity (eV)
CC(=[OH+])OCC=CC(=O)CF,O,8.664

## CC(=O)OCC=CC(=O)CN(C)C

ion formed,atom,proton affinity (eV)
CC(=O)OCC=CC(=O)C[NH+](C)C,N,10.237

## CC(=O)OCC=CC(=O)COC(C)=O

ion formed,atom,proton affinity (eV)
CC(=O)OCC(=O)C=CCOC(C)=[OH+],O,9.230
CC(=O)OCC=CC(=[OH+])COC(C)=O,O,9.103

## CC(=O)OCC=CC(=O)CS(C)(=O)=O

ion formed,atom,proton affinity (eV)
CC(=O)OCC=CC(=O)CS(C)(=O)=[OH+],O,9.027
CC(=O)OCC=CC(=[OH+])CS(C)(=O)=O,O,9.016
CC(=O)[OH+]CC=CC(=O)CS(C)(=O)=O,O,8.453

## CC(=O)OCC=CC(=O)C[N+](=O)[O-]

ion formed,atom,proton affinity (eV)
CC(=[OH+])OCC=CC(=O)C[N+](=O)[O-],O,8.666

## CC(C)(C)CC(=O)C=CCBr

ion formed,atom,proton affinity (eV)
CC(C)(C)CC(=[OH+])C=CCBr,O,8.966

## CC(C)(C)CC(=O)C=CCC(=O)O

ion formed,atom,proton affinity (eV)
CC(C)(C)CC(=[OH+])C=CCC(=O)O,O,9.353

## CC(C)(C)CC(=O)C=CCC(F)(F)F

ion formed,atom,proton affinity (eV)
CC(C)(C)CC(=[OH+])C=CCC(F)(F)F,O,8.864

## CC(C)(C)CC(=O)C=CCC1CC1

ion formed,atom,proton affinity (eV)
CC(C)(C)CC(=[OH+])C=CCC1CC1,O,9.229

## CC(C)(C)CC(=O)C=CCCc1ccccc1

ion formed,atom,proton affinity (eV)
CC(C)(C)CC(=[OH+])C=CCCc1ccccc1,O,9.316

## CC(C)(C)CC(=O)C=CCF

ion formed,atom,proton affinity (eV)
CC(C)(C)CC(=[OH+])C=CCF,O,8.918

## CC(C)(C)CC(=O)C=CCS

ion formed,atom,proton affinity (eV)
CC(C)(C)CC(=[OH+])C=CCS,O,9.068
CC(C)(C)CC(=O)C=CC[SH2+],S,8.127